**Tautomers (calculated, gas phase, 298.15 K, ±0.03 eV)**

tautomer A: tautomer B, ΔH (A to B) (eV), ΔG (A to B) (eV), B at equilibrium (%)
- O=C(CCc1ccccc1)NCC1CC1: OC(=CCc1ccccc1)NCC1CC1, 1.141, 1.141, <1
- O=C(CCc1ccccc1)NCC1CC1: OC(CCc1ccccc1)=NCC1CC1, 0.607, 0.630, <1
- FC(F)(F)Oc1ccc2n[nH]nc2c1: FC(F)(F)Oc1ccc2[nH]nnc2c1, 0.027, 0.021, 31
- FC(F)(F)Oc1ccc2n[nH]nc2c1: FC(F)(F)Oc1ccc2nn[nH]c2c1, 0.006, 0.000, 50
- CCS(=O)(=O)NCC(=O)OC: CCS(=O)(=O)NC=C(O)OC, 1.051, 1.042, <1